## Isomers (calculated, gas phase, 298.15 K, from a machine-learned potential, ±0.3 kcal/mol)

### C6H11ClO

isomer                ΔH relative to the lowest isomer listed (kcal/mol)
Cl[C@@H]1CCCCCO1      0.0
CO[C@@H]1CCC[C@H]1Cl  1.9
C=CCC[C@@H](Cl)CO     7.6
O[C@@H](Cl)CC1CCC1    9.4
OC[C@@H](Cl)CC1CC1    13.6

### C10H13N3O2S2

isomer                                    ΔH relative to the lowest isomer listed (kcal/mol)
N#CCS(=O)(=O)[C@@H]1CC[C@@H](N)c2sccc2N1  0.0
N#CCS(=O)(=O)[C@@H]1CC[C@H](N)c2sccc2N1   0.1